Computed conformers (isolated molecules, atoms numbered as in the SMILES, hydrogens last, from a machine-learned potential, ±0.4 kJ/mol):

Nc1ccc([C@@H](CCF)N=O)cc1:

conformer: shape | relative energy (kJ/mol)
1: H14-N1-C2-C3 26°; C4-C5-C6-C7 116°; C5-C6-C7-C8 -62°; C6-C7-C8-F9 -61°; C5-C6-N10-O11 124° | 0.0
2: H14-N1-C2-C3 156°; C4-C5-C6-C7 126°; C5-C6-C7-C8 -175°; C6-C7-C8-F9 63°; C5-C6-N10-O11 112° | 2.5
3: H14-N1-C2-C3 -26°; C4-C5-C6-C7 -56°; C5-C6-C7-C8 -62°; C6-C7-C8-F9 -178°; C5-C6-N10-O11 121° | 3.7
4: H14-N1-C2-C3 -26°; C4-C5-C6-C7 123°; C5-C6-C7-C8 -64°; C6-C7-C8-F9 -61°; C5-C6-N10-O11 -3° | 4.4
5: H14-N1-C2-C3 157°; C4-C5-C6-C7 128°; C5-C6-C7-C8 -176°; C6-C7-C8-F9 178°; C5-C6-N10-O11 113° | 5.1

Nc1ccc([C@@H](CO)N=O)cc1:

1: H13-N1-C2-C3 -157°; C4-C5-C6-C7 -66°; C5-C6-C7-O8 -174°; C6-C7-O8-H20 -74°; C5-C6-N9-O10 -117°; hydrogen bond O8-H···O10 2.28 Å | 0.0
2: H13-N1-C2-C3 157°; C4-C5-C6-C7 119°; C5-C6-C7-O8 -178°; C6-C7-O8-H20 -74°; C5-C6-N9-O10 115° | 2.6
3: H13-N1-C2-C3 26°; C4-C5-C6-C7 115°; C5-C6-C7-O8 -60°; C6-C7-O8-H20 58°; C5-C6-N9-O10 127° | 2.8
4: H13-N1-C2-C3 -26°; C4-C5-C6-C7 -31°; C5-C6-C7-O8 63°; C6-C7-O8-H20 70°; C5-C6-N9-O10 -129°; hydrogen bond O8-H···O10 2.17 Å | 7.2

Nc1ccc([C@@H](C[N+](=O)[O-])N=O)cc1:

1: H15-N1-C2-C3 158°; C4-C5-C6-C7 116°; C5-C6-C7-N8 -176°; C6-C7-N8-O9 24°; C5-C6-N11-O12 -116° | 0.0
2: H15-N1-C2-C3 158°; C4-C5-C6-C7 -66°; C5-C6-C7-N8 -63°; C6-C7-N8-O9 121°; C5-C6-N11-O12 -115° | 1.4
3: H15-N1-C2-C3 157°; C4-C5-C6-C7 114°; C5-C6-C7-N8 -64°; C6-C7-N8-O9 -53°; C5-C6-N11-O12 -116° | 1.9
4: H15-N1-C2-C3 -158°; C4-C5-C6-C7 129°; C5-C6-C7-N8 -177°; C6-C7-N8-O9 -172°; C5-C6-N11-O12 96° | 4.6
5: H15-N1-C2-C3 -157°; C4-C5-C6-C7 120°; C5-C6-C7-N8 -60°; C6-C7-N8-O9 124°; C5-C6-N11-O12 114° | 5.6

Nc1ccc([C@@H](Cc2ccco2)N=O)cc1:

1: H17-N1-C2-C3 156°; C4-C5-C6-C7 112°; C5-C6-C7-C8 -60°; C6-C7-C8-C9 110°; C5-C6-N13-O14 129° | 0.0
2: H17-N1-C2-C3 26°; C4-C5-C6-C7 -68°; C5-C6-C7-C8 -66°; C6-C7-C8-C9 110°; C5-C6-N13-O14 -111° | 0.1
3: H17-N1-C2-C3 -157°; C4-C5-C6-C7 -54°; C5-C6-C7-C8 -176°; C6-C7-C8-C9 -109°; C5-C6-N13-O14 114° | 1.1
4: H17-N1-C2-C3 -26°; C4-C5-C6-C7 -66°; C5-C6-C7-C8 -63°; C6-C7-C8-C9 -89°; C5-C6-N13-O14 -111° | 3.7